Distorted molecules, calculated positions (Å) and forces (eV/Å, ±0.009). Atoms in the order of the SMILES, hydrogens last

# FCc1cccc(/C=C\[SiH3])c1

Energy above the relaxed shape: 9.158 eV

atom  x (Å)   y (Å)   z (Å)   Fx (eV/Å)  Fy (eV/Å)  Fz (eV/Å)
F1    -2.538  1.459   -2.808  2.806      -0.332     1.369
C2    -1.219  0.961   -2.297  -2.023     -2.212     -4.429
C3    -1.292  0.313   -0.998  7.290      2.721      -8.016
C4    -2.277  0.370   -0.355  -18.616    -0.591     11.400
C5    -2.574  -0.328  1.063   18.225     -2.076     -9.237
C6    -1.284  -0.858  1.776   -1.377     2.530      -7.946
C7    -0.056  -0.774  0.755   -1.228     -0.068     3.368
C8    1.215   -1.341  1.429   2.618      11.975     -10.450
C9    2.504   -0.894  1.241   -4.989     0.369      -1.762
Si10  2.897   0.553   0.228   -1.542     3.333      8.831
C11   -0.171  -0.088  -0.478  8.527      -5.247     1.762
H12   -1.047  0.087   -3.023  -0.048     1.263      0.679
H13   -0.392  1.621   -2.465  -0.189     1.047      0.171
H14   -3.302  0.831   -0.769  2.575      -0.977     0.821
H15   -3.225  -0.186  1.610   -12.285    2.536      8.646
H16   -1.190  -1.369  2.694   -0.098     -0.294     0.861
H17   1.048   -2.009  1.959   -2.719     -10.899    8.914
H18   3.198   -1.372  1.775   2.781      -1.709     1.933
H19   1.772   1.730   0.496   1.400      -1.523     -0.392
H20   3.065   0.492   -0.986  1.096      -0.762     -8.014
H21   4.137   1.010   0.929   -0.027     0.155      -0.479
H22   0.774   -0.270  -1.235  -2.174     0.762      1.970

# C=C(/C=C/c1cccs1)OC(F)(F)F

Energy above the relaxed shape: 0.887 eV

atom  x (Å)   y (Å)   z (Å)   Fx (eV/Å)  Fy (eV/Å)  Fz (eV/Å)
C1    0.405   1.223   2.872   -0.753     0.971      -0.404
C2    0.482   0.387   1.849   -0.366     0.969      0.430
C3    -0.172  0.596   0.568   -0.576     2.520      1.990
C4    -0.059  -0.193  -0.444  -0.453     -1.650     -3.509
C5    -0.697  0.013   -1.781  0.504      0.053      2.600
C6    -0.645  -0.861  -2.789  -0.205     -0.278     -2.935
C7    -1.335  -0.317  -3.991  1.714      -2.468     2.416
C8    -1.917  0.831   -3.714  -2.043     1.947      -1.957
S9    -1.684  1.371   -2.157  0.320      0.760      1.300
O10   1.229   -0.740  1.908   -0.881     -0.246     -3.081
C11   1.811   -1.168  2.953   2.633      1.175      2.426
F12   2.366   -2.309  2.641   0.757      -0.161     0.432
F13   1.029   -1.341  3.998   -0.065     -0.016     0.406
F14   2.836   -0.205  3.390   -1.739     -2.318     -0.753
H15   0.889   1.147   3.809   0.389      -0.299     0.512
H16   -0.200  2.092   2.702   -0.180     0.269      0.077
H17   -0.760  1.527   0.437   0.463      -0.618     0.501
H18   0.518   -1.095  -0.371  0.213      -0.329     0.004
H19   -0.112  -1.819  -2.803  -0.213     0.552      0.195
H20   -1.401  -0.875  -4.869  -0.148     -0.502     -1.346
H21   -2.569  1.393   -4.413  0.629      -0.328     0.697

# N#C[C@](N)(F)CC=O

Energy above the relaxed shape: 0.307 eV

atom  x (Å)   y (Å)   z (Å)   Fx (eV/Å)  Fy (eV/Å)  Fz (eV/Å)
N1    1.711   -1.810  -1.940  -0.809     1.190      1.355
C2    1.255   -1.086  -1.137  1.312      -1.690     -2.059
C3    0.695   -0.183  -0.145  -0.390     1.555      -0.534
N4    0.893   1.179   -0.573  -3.865     -2.113     0.566
F5    1.330   -0.457  1.035   0.454      -0.204     0.894
C6    -0.758  -0.502  0.034   -1.462     -1.174     1.631
C7    -1.537  0.390   1.034   0.041      -1.456     -0.804
O8    -1.139  1.422   1.467   0.476      1.200      0.475
H9    0.489   1.782   0.113   0.024      0.490      0.310
H10   1.802   1.326   -0.751  3.839      0.963      -0.658
H11   -1.306  -0.444  -0.895  -0.024     -0.025     -0.436
H12   -0.867  -1.575  0.414   0.184      1.335      -0.546
H13   -2.536  0.007   1.332   0.218      -0.070     -0.195